Geometry and vibrations, computed (isolated molecules, Å, at the energy minimum)

N[C@@]12CCC[C@@]3(NO)NCC[C@@]31CCN[C@@H]2O, C11H22N4O2:

Frequencies (harmonic, cm-1): 108, 109, 148, 162, 214, 234, 243, 251, 289, 295, 307, 313, 325, 339, 356, 386, 411, 422, 427, 438, 461, 499, 514, 541, 578, 592, 608, 661, 697, 750, 757, 785, 796, 831, 848, 857, 875, 902, 904, 920, 939, 967, 973, 984, 995, 1015, 1029, 1035, 1054, 1058, 1080, 1083, 1104, 1145, 1150, 1153, 1167, 1183, 1211, 1230, 1235, 1241, 1255, 1266, 1272, 1280, 1291, 1293, 1318, 1325, 1341, 1348, 1357, 1361, 1384, 1386, 1397, 1423, 1439, 1482, 1490, 1499, 1505, 1508, 1512, 1533, 1538, 1570, 1676, 2989, 3016, 3020, 3029, 3053, 3064, 3079, 3079, 3090, 3094, 3105, 3120, 3144, 3150, 3172, 3489, 3533, 3553, 3570, 3574, 3814, 3836
Zero-point energy: 9.535 eV
Entropy at 298.15 K (vibrations below 60 cm^-1 counted as 60): 485.9 J/(mol K)
Rotational constants (GHz): 0.779, 0.471, 0.399

39
N[C@@]12CCC[C@@]3(NO)NCC[C@@]31CCN[C@@H]2O C11H22N4O2
N -0.493 -1.819 1.312
C -0.935 -0.760 0.365
C -1.621 0.246 1.277
C -0.631 0.645 2.412
C 0.869 0.657 1.999
C 0.914 1.030 0.534
N 0.079 2.292 0.470
O 0.877 3.316 1.107
N 2.154 1.252 -0.185
C 1.690 1.372 -1.602
C 0.281 0.698 -1.668
C 0.296 -0.098 -0.339
C 1.208 -1.303 -0.660
C 0.452 -2.221 -1.640
N -0.936 -2.516 -1.243
C -1.764 -1.471 -0.707
O -2.239 -0.607 -1.742
H -1.206 -1.917 2.023
H -0.454 -2.704 0.822
H -2.515 -0.209 1.715
H -1.928 1.133 0.728
H -0.747 -0.037 3.254
H -0.918 1.634 2.769
H 1.311 -0.325 2.141
H 1.418 1.377 2.605
H 0.074 2.622 -0.485
H 0.337 3.565 1.859
H 2.578 2.117 0.126
H 1.642 2.415 -1.926
H 2.394 0.864 -2.259
H 0.180 0.080 -2.551
H -0.529 1.422 -1.725
H 1.481 -1.834 0.246
H 2.131 -0.991 -1.140
H 0.974 -3.177 -1.695
H 0.494 -1.786 -2.641
H -1.423 -3.016 -1.971
H -2.629 -1.951 -0.234
H -2.867 0.005 -1.349

N[C@@]12CCC[C@@]3(NO)NCC[C@]31CCN[C@H]2O, C11H22N4O2:

Frequencies (harmonic, cm-1): 68, 126, 136, 166, 177, 233, 238, 255, 270, 272, 304, 322, 335, 341, 368, 374, 405, 426, 433, 463, 474, 494, 512, 571, 606, 612, 616, 655, 692, 717, 796, 800, 806, 845, 868, 886, 893, 914, 927, 939, 970, 985, 994, 1016, 1022, 1035, 1044, 1046, 1075, 1083, 1103, 1105, 1128, 1148, 1160, 1169, 1185, 1202, 1214, 1234, 1244, 1245, 1258, 1274, 1285, 1309, 1320, 1336, 1351, 1352, 1367, 1368, 1378, 1379, 1381, 1392, 1403, 1449, 1461, 1470, 1489, 1494, 1500, 1506, 1508, 1516, 1518, 1525, 1665, 2975, 3013, 3014, 3025, 3028, 3043, 3059, 3083, 3086, 3092, 3095, 3096, 3102, 3107, 3172, 3464, 3474, 3528, 3544, 3571, 3687, 3836
Zero-point energy: 9.552 eV
Entropy at 298.15 K (vibrations below 60 cm^-1 counted as 60): 489.5 J/(mol K)
Rotational constants (GHz): 0.789, 0.431, 0.405

39
N[C@@]12CCC[C@@]3(NO)NCC[C@]31CCN[C@H]2O C11H22N4O2
N -0.828 0.970 -1.852
C -0.847 0.880 -0.382
C -2.141 0.227 0.170
C -2.073 -1.284 0.386
C -1.099 -1.919 -0.588
C 0.317 -1.391 -0.350
N 1.022 -2.185 0.688
O 1.031 -3.559 0.249
N 1.074 -1.419 -1.585
C 2.291 -0.654 -1.328
C 1.739 0.576 -0.610
C 0.421 0.117 0.093
C 0.559 0.319 1.613
C 0.586 1.798 1.966
N -0.668 2.408 1.541
C -0.871 2.345 0.124
O 0.073 3.149 -0.562
H -1.771 0.989 -2.217
H -0.354 0.168 -2.255
H -2.406 0.724 1.103
H -2.939 0.457 -0.542
H -1.760 -1.505 1.410
H -3.065 -1.723 0.278
H -1.086 -3.005 -0.495
H -1.396 -1.687 -1.610
H 0.433 -2.210 1.516
H 1.960 -3.786 0.323
H 1.251 -2.376 -1.865
H 2.784 -0.402 -2.265
H 2.998 -1.192 -0.691
H 1.541 1.364 -1.326
H 2.450 0.968 0.114
H 1.480 -0.154 1.954
H -0.275 -0.136 2.152
H 0.668 1.912 3.047
H 1.457 2.279 1.511
H -0.714 3.374 1.836
H -1.878 2.735 -0.077
H 0.033 2.828 -1.475

CC(=O)Sc1ccnnc1NO, C6H7N3O2S:

Frequencies (harmonic, cm-1): 36, 61, 81, 113, 135, 184, 192, 278, 289, 307, 401, 440, 464, 507, 532, 537, 583, 632, 635, 707, 754, 807, 862, 903, 974, 986, 1026, 1061, 1076, 1109, 1144, 1187, 1228, 1298, 1396, 1399, 1422, 1474, 1480, 1484, 1557, 1577, 1609, 1751, 3056, 3140, 3160, 3200, 3214, 3517, 3562
Zero-point energy: 3.690 eV
Entropy at 298.15 K (vibrations below 60 cm^-1 counted as 60): 451.0 J/(mol K)
Rotational constants (GHz): 1.331, 0.642, 0.480

19
CC(=O)Sc1ccnnc1NO C6H7N3O2S
C -3.172 -1.100 1.067
C -1.813 -0.496 0.841
O -1.362 0.416 1.489
S -0.933 -1.284 -0.491
C 0.652 -0.521 -0.429
C 1.769 -1.310 -0.320
C 3.028 -0.704 -0.428
N 3.190 0.590 -0.638
N 2.112 1.367 -0.730
C 0.887 0.861 -0.631
N -0.155 1.748 -0.807
O 0.258 3.088 -0.943
H -3.116 -1.729 1.953
H -3.882 -0.299 1.255
H -3.496 -1.703 0.223
H 1.680 -2.377 -0.170
H 3.937 -1.281 -0.350
H -0.812 1.704 -0.036
H 1.228 3.031 -0.854

Cc1cnc(C(N)=O)cc1CN, C8H11N3O:

Frequencies (harmonic, cm-1): 58, 72, 104, 139, 147, 184, 246, 255, 288, 306, 342, 370, 377, 449, 528, 532, 592, 616, 663, 717, 750, 768, 804, 858, 924, 937, 948, 1000, 1028, 1062, 1068, 1100, 1130, 1165, 1216, 1261, 1279, 1307, 1331, 1361, 1412, 1420, 1453, 1487, 1507, 1522, 1526, 1598, 1606, 1652, 1661, 1761, 3011, 3039, 3074, 3109, 3137, 3163, 3202, 3500, 3587, 3598, 3748
Zero-point energy: 5.149 eV
Entropy at 298.15 K (vibrations below 60 cm^-1 counted as 60): 447.7 J/(mol K)
Rotational constants (GHz): 1.807, 0.591, 0.463

23
Cc1cnc(C(N)=O)cc1CN C8H11N3O
C 2.474 -1.106 -0.097
C 1.167 -0.410 -0.330
C 0.748 -0.112 -1.624
N -0.393 0.509 -1.928
C -1.177 0.870 -0.912
C -2.467 1.570 -1.238
N -2.677 1.747 -2.558
O -3.234 1.935 -0.364
C -0.858 0.626 0.418
C 0.328 -0.026 0.725
C 0.676 -0.334 2.155
N 0.536 -1.773 2.399
H 2.954 -1.346 -1.043
H 2.322 -2.021 0.471
H 3.155 -0.474 0.474
H 1.373 -0.392 -2.464
H -1.994 1.405 -3.209
H -3.520 2.195 -2.859
H -1.546 0.952 1.186
H 1.717 -0.067 2.344
H 0.055 0.285 2.809
H 0.795 -1.990 3.353
H -0.434 -2.042 2.291

COCC(C)(C)c1occc1Oc1ccccc1, C15H18O3:

Frequencies (harmonic, cm-1): 20, 25, 38, 84, 92, 109, 114, 145, 187, 222, 240, 253, 262, 282, 286, 301, 344, 356, 378, 419, 420, 442, 509, 550, 575, 616, 649, 685, 702, 706, 739, 764, 780, 837, 839, 857, 861, 900, 907, 948, 972, 980, 998, 1002, 1015, 1017, 1044, 1055, 1064, 1096, 1101, 1126, 1166, 1170, 1183, 1186, 1201, 1214, 1236, 1246, 1274, 1292, 1311, 1318, 1326, 1354, 1396, 1406, 1436, 1452, 1482, 1491, 1492, 1497, 1499, 1505, 1514, 1520, 1527, 1529, 1556, 1640, 1646, 1667, 2983, 2994, 3029, 3037, 3042, 3050, 3115, 3120, 3137, 3138, 3140, 3184, 3191, 3203, 3209, 3213, 3266, 3292
Zero-point energy: 8.182 eV
Entropy at 298.15 K (vibrations below 60 cm^-1 counted as 60): 553.6 J/(mol K)
Rotational constants (GHz): 0.536, 0.347, 0.249

36
COCC(C)(C)c1occc1Oc1ccccc1 C15H18O3
C 0.731 -3.554 0.151
O 0.497 -2.631 1.189
C -0.097 -1.453 0.691
C -0.292 -0.480 1.851
C -1.191 -1.114 2.917
C 1.070 -0.127 2.460
C -0.936 0.769 1.333
O -1.198 1.735 2.265
C -1.761 2.794 1.625
C -1.876 2.548 0.301
C -1.342 1.232 0.119
O -1.318 0.551 -1.071
C -0.267 0.800 -1.922
C -0.328 0.156 -3.155
C 0.704 0.328 -4.066
C 1.794 1.138 -3.755
C 1.840 1.774 -2.522
C 0.812 1.611 -1.595
H -0.204 -3.845 -0.336
H 1.402 -3.134 -0.605
H 1.193 -4.432 0.594
H 0.551 -1.007 -0.074
H -1.060 -1.685 0.221
H -0.715 -2.007 3.315
H -1.366 -0.412 3.730
H -2.155 -1.394 2.490
H 0.947 0.581 3.278
H 1.722 0.322 1.709
H 1.548 -1.027 2.839
H -2.024 3.630 2.245
H -2.285 3.194 -0.455
H -1.182 -0.467 -3.376
H 0.656 -0.173 -5.022
H 2.596 1.269 -4.466
H 2.681 2.405 -2.269
H 0.853 2.106 -0.635

C#C[C@@]12CC[C@@H](C=O)N[C@@]1(NN)[C@@H](Cl)C[C@@H](NO)C[C@@H]2O, C13H21ClN4O3:

Frequencies (harmonic, cm-1): 42, 66, 84, 93, 108, 113, 123, 141, 168, 170, 186, 200, 212, 223, 232, 274, 278, 284, 306, 315, 335, 349, 363, 394, 400, 427, 441, 462, 474, 498, 508, 528, 550, 585, 605, 611, 643, 649, 660, 678, 688, 794, 812, 834, 860, 880, 895, 903, 912, 931, 950, 956, 986, 1006, 1019, 1032, 1049, 1054, 1097, 1106, 1113, 1119, 1140, 1150, 1157, 1166, 1180, 1200, 1218, 1233, 1243, 1274, 1287, 1303, 1312, 1319, 1327, 1332, 1336, 1361, 1366, 1380, 1382, 1388, 1400, 1409, 1418, 1425, 1461, 1475, 1484, 1489, 1496, 1504, 1507, 1517, 1634, 1785, 2165, 2931, 2963, 3034, 3035, 3047, 3053, 3054, 3071, 3084, 3097, 3098, 3110, 3142, 3438, 3447, 3457, 3463, 3556, 3600, 3706, 3839
Zero-point energy: 9.560 eV
Entropy at 298.15 K (vibrations below 60 cm^-1 counted as 60): 609.1 J/(mol K)
Rotational constants (GHz): 0.446, 0.233, 0.210

42
C#C[C@@]12CC[C@@H](C=O)N[C@@]1(NN)[C@@H](Cl)C[C@@H](NO)C[C@@H]2O C13H21ClN4O3
C 0.871 -2.117 -2.180
C 0.264 -1.533 -1.317
C -0.509 -0.879 -0.257
C -1.084 -2.003 0.646
C -0.016 -2.769 1.401
C 0.803 -1.775 2.227
C 1.915 -2.528 2.910
O 3.081 -2.410 2.630
N 1.352 -0.698 1.445
C 0.459 0.051 0.579
N -0.410 0.894 1.434
N 0.376 1.701 2.317
C 1.323 1.051 -0.251
Cl 2.984 0.438 -0.601
C 0.807 1.578 -1.585
C -0.662 1.990 -1.654
N -0.897 3.001 -2.690
O -0.052 4.133 -2.416
C -1.539 0.805 -2.018
C -1.768 -0.207 -0.907
O -2.649 0.320 0.067
H 1.430 -2.606 -2.939
H -1.650 -2.677 0.003
H -1.800 -1.564 1.342
H -0.476 -3.521 2.046
H 0.648 -3.280 0.701
H 0.155 -1.377 3.022
H 1.581 -3.257 3.671
H 2.217 -0.971 0.999
H -0.980 0.251 1.978
H 0.873 1.117 2.982
H -0.260 2.315 2.804
H 1.493 1.879 0.429
H 0.994 0.834 -2.360
H 1.420 2.448 -1.813
H -0.985 2.443 -0.715
H -0.521 2.639 -3.564
H -0.690 4.845 -2.339
H -1.104 0.297 -2.882
H -2.528 1.164 -2.306
H -2.312 -1.042 -1.354
H -2.157 1.020 0.515